Geometry and vibrations (computed, gas phase, Å, at the energy minimum):

CC(C)(C)/C=C/C=C\CO, C9H16O

26
CC(C)(C)/C=C/C=C\CO
C -2.9182 -0.5227 0.2144
C -1.7472 0.1455 -0.5135
C -1.5478 1.5533 0.0339
C -2.0714 0.2222 -2.0090
C -0.5283 -0.7183 -0.3393
C 0.6405 -0.3694 0.2164
C 1.7559 -1.2973 0.3207
C 2.9600 -1.0514 0.8630
C 3.4180 0.2415 1.4551
O 4.5524 0.7582 0.7633
H -3.0786 -1.5360 -0.1556
H -2.7271 -0.5787 1.2859
H -3.8362 0.0450 0.0565
H -1.3293 1.5365 1.1019
H -2.4558 2.1385 -0.1136
H -0.7318 2.0659 -0.4763
H -2.2164 -0.7747 -2.4271
H -1.2626 0.7061 -2.5562
H -2.9873 0.7930 -2.1690
H -0.6325 -1.7347 -0.7145
H 0.7703 0.6337 0.5999
H 1.5773 -2.2866 -0.0870
H 3.7011 -1.8417 0.8578
H 2.6151 0.9794 1.4807
H 3.7566 0.0872 2.4786
H 4.3233 0.8052 -0.1671

Harmonic vibrations (cm^-1): 32, 44, 102, 111, 160, 234, 235, 270, 284, 306, 310, 326, 346, 355, 423, 442, 518, 553, 619, 766, 785, 873, 937, 946, 952, 962, 965, 980, 1019, 1020, 1050, 1052, 1064, 1148, 1204, 1233, 1243, 1272, 1306, 1316, 1338, 1361, 1397, 1401, 1410, 1426, 1453, 1486, 1491, 1494, 1510, 1510, 1519, 1526, 1659, 1707, 3025, 3027, 3032, 3050, 3098, 3101, 3104, 3107, 3108, 3111, 3111, 3113, 3143, 3170, 3188, 3837
Zero-point energy: 609 kJ/mol
Entropy at 298.15 K (vibrations below 60 cm^-1 counted as 60): 452.2 J/(mol K)
Rotational constants (GHz): 2.823, 0.481, 0.461

OCN1CCNCC1, C5H12N2O

20
OCN1CCNCC1
O 0.0958 -0.0706 -3.0278
C 0.8235 0.4027 -1.9224
N 0.2953 -0.1200 -0.6851
C -1.0269 0.4264 -0.3918
C -1.5768 -0.2156 0.8648
N -0.6635 0.0545 1.9687
C 0.6495 -0.5117 1.6886
C 1.2014 0.1274 0.4294
H 0.0676 -1.0276 -2.9455
H 1.8761 0.1110 -1.9810
H 0.7582 1.4970 -1.9791
H -0.9712 1.5159 -0.2431
H -1.6777 0.2266 -1.2405
H -2.5524 0.2081 1.0991
H -1.6998 -1.2920 0.6796
H -1.0314 -0.3335 2.8261
H 1.3130 -0.3025 2.5272
H 0.6120 -1.5993 1.5355
H 1.3327 1.2056 0.6086
H 2.1748 -0.3023 0.1889

Harmonic vibrations (cm^-1): 99, 157, 251, 277, 323, 370, 392, 441, 480, 527, 605, 810, 820, 872, 916, 937, 1026, 1052, 1082, 1084, 1105, 1144, 1173, 1183, 1194, 1223, 1247, 1297, 1315, 1342, 1356, 1374, 1395, 1411, 1436, 1453, 1487, 1491, 1499, 1504, 1510, 1532, 2947, 2950, 2966, 2966, 2981, 3038, 3076, 3089, 3091, 3112, 3539, 3819
Zero-point energy: 477 kJ/mol
Entropy at 298.15 K (vibrations below 60 cm^-1 counted as 60): 357.2 J/(mol K)
Rotational constants (GHz): 4.258, 1.404, 1.144